Reaction energies, calculated (isolated molecules, 298.15 K, ±2 to 5 kJ/mol):

reaction	reaction enthalpy (kJ/mol)	ΔG (kJ/mol)	log10 K
COC1(Cl)CC(NCc2nocc2C(F)F)CC1CCO + ClCl ⇌ COC1(Cl)CC(NCc2noc(Cl)c2C(F)F)CC1CCO + Cl	-88	-89	15.7
COC1(Cl)CC(NCc2nocc2C(F)F)CC1CCO + ClCl ⇌ COC1(Cl)C(CCO)CC(NCc2nocc2C(F)F)C1Cl + Cl	-119	-119	20.9
COC1(Cl)CC(NCc2nocc2C(F)F)CC1CCO ⇌ COC1=CC(NCc2nocc2C(F)F)CC1CCO + Cl	63	14	-2.5
COC1(Cl)CC(NCc2nocc2C(F)F)CC1CCO ⇌ COC1(Cl)CC(NCc2nocc2C(F)F)CC1CC=O + [H][H]	78	37	-6.5
COC1(Cl)CC(NCc2nocc2C(F)F)CC1CCO ⇌ COC1=C(CCO)CC(NCc2nocc2C(F)F)C1 + Cl	67	16	-2.8
COC1(Cl)CC(NCc2nocc2C(F)F)CC1CCO ⇌ C=CC1CC(NCc2nocc2C(F)F)CC1(Cl)OC + O	44	-8	1.4
COC1(Cl)CC(NCc2nocc2C(F)F)CC1CCO + O[N+](=O)[O-] ⇌ COC1(Cl)CC(NCc2noc([N+](=O)[O-])c2C(F)F)CC1CCO + O	-72	-69	12.0
COC1(Cl)CC(NCc2nocc2C(F)F)CC1CCO + C ⇌ CCC1CC(NCc2nocc2C(F)F)CC1(Cl)OC + CO	38	26	-4.6
COC1(Cl)CCC1F + [H][H] ⇌ CCC(Cl)(CF)OC	-128	-98	17.1
COC1(Cl)CCC1F + ClCl ⇌ COC1(Cl)CC(Cl)C1F + Cl	-121	-120	20.9
COC1(Cl)CCC1F + [H][H] ⇌ COC(C)(Cl)C(C)F	-148	-116	20.3
COC1(Cl)CCC1F ⇌ COC1=C(F)CC1 + Cl	85	37	-6.5
COC1(Cl)CCC1F ⇌ COC1=CCC1F + Cl	79	32	-5.5
COC1(Cl)CCC1F + O ⇌ COC1(O)CCC1F + Cl	6	8	-1.4
COC1(Cl)CCC1F + ClCl ⇌ COC1(Cl)C(F)CC1Cl + Cl	-114	-112	19.6
COC1(Cl)CCCN1 + ClCl ⇌ COC1(Cl)CCC(Cl)N1 + Cl	-139	-135	23.7
COC1(Cl)CCCN1 + O ⇌ COC1(O)CCCN1 + Cl	-1	2	-0.4
COC1(Cl)CCCN1 ⇌ COC1=CCCN1 + Cl	70	26	-4.6
COC1(Cl)CCCN1 + ClCl ⇌ COC1(Cl)CC(Cl)CN1 + Cl	-121	-118	20.7
COC1(Cl)CCCNC1 ⇌ COC1=CNCCC1 + Cl	67	20	-3.4
COC1(Cl)CCCNC1 + ClCl ⇌ COC1(Cl)CNCC(Cl)C1 + Cl	-120	-118	20.7
COC1(Cl)CCCNC1 ⇌ COC1=CCCNC1 + Cl	71	24	-4.2
COC1(Cl)CCCNC1 + O ⇌ COC1(O)CCCNC1 + Cl	4	7	-1.1
COC1(Cl)CCCNC1 + ClCl ⇌ COC1(Cl)CCC(Cl)NC1 + Cl	-133	-131	23.0
COC1(Cl)Cc2nc[nH]c2C(B(O)O)C1 ⇌ COC1=CC(B(O)O)c2[nH]cnc2C1 + Cl	57	9	-1.6
COC1(Cl)Cc2nc[nH]c2C(B(O)O)C1 + ClCl ⇌ COC1(Cl)Cc2nc(Cl)[nH]c2C(B(O)O)C1 + Cl	-113	-110	19.3
COC1(Cl)Cc2nc[nH]c2C(B(O)O)C1 ⇌ COC1=Cc2nc[nH]c2C(B(O)O)C1 + Cl	62	15	-2.6
COC1(Cl)Cc2nc[nH]c2C(B(O)O)C1 + O ⇌ COC1(O)Cc2nc[nH]c2C(B(O)O)C1 + Cl	15	18	-3.1
COC1(Cl)Cc2nc[nH]c2C(B(O)O)C1 + O[N+](=O)[O-] ⇌ COC1(Cl)Cc2nc([N+](=O)[O-])[nH]c2C(B(O)O)C1 + O	-108	-102	17.8
COC1(Cl)Cc2nc[nH]c2C(B(O)O)C1 + ClCl ⇌ OB(O)C1CC(Cl)(OCCl)Cc2nc[nH]c21 + Cl	-116	-114	19.9
COC1(Cl)Cc2nc[nH]c2C(B(O)O)C1 + ClCl ⇌ COC1(Cl)Cc2nc[nH]c2C(B(O)O)C1Cl + Cl	-107	-103	18.0
COC1(Cl)NC2(F)COCCC21Cl + O ⇌ COC1(O)NC2(F)COCCC21Cl + Cl	-15	-14	2.4
COC1(Cl)NC2(F)COCCC21Cl ⇌ COC1(Cl)NC2(F)COCC=C21 + Cl	89	41	-7.2
COC1(Cl)NC2(F)COCCC21Cl + ClCl ⇌ COC1(Cl)NC2(F)COCC(Cl)C21Cl + Cl	-114	-110	19.4
COC1(Cl)NC2(F)COCCC21Cl + O ⇌ COC1(Cl)NC2(F)COCCC21O + Cl	-13	-11	1.9
COC1(Cl)NC2(F)COCCC21Cl + ClCl ⇌ COC1(Cl)NC2(F)C(Cl)OCCC12Cl + Cl	-123	-120	20.9